# Conformers (computed, isolated molecules, atoms numbered as in the SMILES, hydrogens last, ±0.4 kJ/mol)

## COc1ccc(CC(=O)/N=C/CO)cc1

conformer: shape | energy above the lowest (kJ/mol)
- 1: C1-O2-C3-C4 0°; C5-C6-C7-C8 103°; C6-C7-C8-O9 109°; C7-C8-N10-C11 105°; N10-C11-C12-O13 2°; hydrogen bond O13-H···N10 2.07 Å | 0.00
- 2: C1-O2-C3-C4 -1°; C5-C6-C7-C8 -107°; C6-C7-C8-O9 -110°; C7-C8-N10-C11 -111°; N10-C11-C12-O13 0°; hydrogen bond O13-H···N10 2.07 Å | 0.13
- 3: C1-O2-C3-C4 0°; C5-C6-C7-C8 81°; C6-C7-C8-O9 -109°; C7-C8-N10-C11 -105°; N10-C11-C12-O13 -1°; hydrogen bond O13-H···N10 2.07 Å | 0.17
- 4: C1-O2-C3-C4 -179°; C5-C6-C7-C8 73°; C6-C7-C8-O9 -113°; C7-C8-N10-C11 -116°; N10-C11-C12-O13 0°; hydrogen bond O13-H···N10 2.07 Å | 0.20
- 5: C1-O2-C3-C4 2°; C5-C6-C7-C8 87°; C6-C7-C8-O9 -113°; C7-C8-N10-C11 -117°; N10-C11-C12-O13 0°; hydrogen bond O13-H···N10 2.06 Å | 0.53

## COc1ccc(CC(=O)/N=C\CO)cc1

- 1: C1-O2-C3-C4 0°; C5-C6-C7-C8 -96°; C6-C7-C8-O9 -113°; C7-C8-N10-C11 -104°; N10-C11-C12-O13 125° | 0.00
- 2: C1-O2-C3-C4 -179°; C5-C6-C7-C8 -97°; C6-C7-C8-O9 -152°; C7-C8-N10-C11 -109°; N10-C11-C12-O13 2°; hydrogen bond O13-H···O9 2.19 Å | 0.77
- 3: C1-O2-C3-C4 1°; C5-C6-C7-C8 82°; C6-C7-C8-O9 -102°; C7-C8-N10-C11 -117°; N10-C11-C12-O13 -82°; hydrogen bond O13-H···O9 2.09 Å | 2.56
- 4: C1-O2-C3-C4 -179°; C5-C6-C7-C8 -105°; C6-C7-C8-O9 -30°; C7-C8-N10-C11 -127°; N10-C11-C12-O13 -83°; hydrogen bond O13-H···O9 2.05 Å | 10.68

## COc1ccc(CC(=O)/N=C/[SiH3])cc1

- 1: C1-O2-C3-C4 0°; C5-C6-C7-C8 -110°; C6-C7-C8-O9 -111°; C7-C8-N10-C11 -106° | 0.00
- 2: C1-O2-C3-C4 1°; C5-C6-C7-C8 78°; C6-C7-C8-O9 -112°; C7-C8-N10-C11 -106° | 0.03
- 3: C1-O2-C3-C4 179°; C5-C6-C7-C8 -103°; C6-C7-C8-O9 -113°; C7-C8-N10-C11 -108° | 0.13
- 4: C1-O2-C3-C4 -180°; C5-C6-C7-C8 -93°; C6-C7-C8-O9 -118°; C7-C8-N10-C11 -120° | 0.55
- 5: C1-O2-C3-C4 -180°; C5-C6-C7-C8 78°; C6-C7-C8-O9 -120°; C7-C8-N10-C11 -116° | 2.62

## COc1ccc(CC(=O)/N=C\[SiH3])cc1

- 1: C1-O2-C3-C4 -180°; C5-C6-C7-C8 89°; C6-C7-C8-O9 -98°; C7-C8-N10-C11 -119° | 0.00
- 2: C1-O2-C3-C4 1°; C5-C6-C7-C8 -85°; C6-C7-C8-O9 104°; C7-C8-N10-C11 128° | 0.09
- 3: C1-O2-C3-C4 -180°; C5-C6-C7-C8 -97°; C6-C7-C8-O9 -108°; C7-C8-N10-C11 -133° | 0.21
- 4: C1-O2-C3-C4 -1°; C5-C6-C7-C8 -96°; C6-C7-C8-O9 -104°; C7-C8-N10-C11 -131° | 0.31
- 5: C1-O2-C3-C4 179°; C5-C6-C7-C8 -81°; C6-C7-C8-O9 110°; C7-C8-N10-C11 132° | 0.37

## COc1ccc(CC(=O)/N=C\[Si](C)(C)C)cc1

- 1: C1-O2-C3-C4 178°; C5-C6-C7-C8 -81°; C6-C7-C8-O9 -101°; C7-C8-N10-C11 -129°; N10-C11-Si12-C13 -88° | 0.00
- 2: C1-O2-C3-C4 1°; C5-C6-C7-C8 -80°; C6-C7-C8-O9 -103°; C7-C8-N10-C11 -128°; N10-C11-Si12-C13 36° | 0.55
- 3: C1-O2-C3-C4 -180°; C5-C6-C7-C8 95°; C6-C7-C8-O9 -127°; C7-C8-N10-C11 -112°; N10-C11-Si12-C13 -8° | 0.77
- 4: C1-O2-C3-C4 1°; C5-C6-C7-C8 -79°; C6-C7-C8-O9 -100°; C7-C8-N10-C11 -118°; N10-C11-Si12-C13 10° | 1.13

## CP(C)/C=N/C(=O)CC(F)F

- 1: C1-P2-C4-N5 131°; C4-N5-C6-O7 44°; N5-C6-C8-C9 163°; C6-C8-C9-F10 -71° | 0.00
- 2: C1-P2-C4-N5 -133°; C4-N5-C6-O7 -44°; N5-C6-C8-C9 -45°; C6-C8-C9-F10 -61° | 1.59
- 3: C1-P2-C4-N5 27°; C4-N5-C6-O7 40°; N5-C6-C8-C9 -169°; C6-C8-C9-F10 -169° | 1.89
- 4: C1-P2-C4-N5 29°; C4-N5-C6-O7 37°; N5-C6-C8-C9 -55°; C6-C8-C9-F10 -63° | 3.08